Proton affinities, computed (isolated molecules, 298.15 K, ±0.5 kcal/mol)

O=Cc1nc(CO)cs1:

ion formed: atom; proton affinity (kcal/mol)
O=Cc1[nH+]c(CO)cs1: N; 214.6
OCc1csc(C=[OH+])n1: O; 197.7

NC(CF)CS:

[NH3+]C(CF)CS: N; 216.6
NC(CF)C[SH2+]: S; 191.9

CCNC(=O)CC(N)=O:

CCNC(=[OH+])CC(N)=O: O; 222.3

OCC1CC(Cl)CO1:

OCC1CC(Cl)C[OH+]1: O; 199.4
[OH2+]CC1CC(Cl)CO1: O; 197.5